Calculated reaction energies (gas phase, 298.15 K, ±0.03 eV)

| reaction | type | ΔH (eV) |
| --- | --- | --- |
| COc1ccc(-c2cc([N+](=O)[O-])n[nH]2)cc1 + ClCl ⇌ COc1ccc(-c2[nH]nc([N+](=O)[O-])c2Cl)cc1 + Cl | chlorination of the aromatic ring | -0.964 |
| COc1ccc(-c2cc([N+](=O)[O-])n[nH]2)cc1 + ClCl ⇌ COc1ccc(-c2cc([N+](=O)[O-])n[nH]2)c(Cl)c1 + Cl | chlorination of the aromatic ring | -1.224 |
| CSCN=CCC1CC1 + ClCl ⇌ CSCN=CC(Cl)C1CC1 + Cl | chlorination of a saturated carbon | -1.295 |
| CSCN=CCC1CC1 + [H][H] ⇌ CSCN=CCC(C)C | opening of the three-membered ring with hydrogen | -1.661 |